**Conformers (computed, isolated molecules, atoms numbered as in the SMILES, hydrogens last, machine-learned potential, ±0.1 kcal/mol)**

Nc1ccc([C@H](N)C(=O)NCCl)cc1:

conformer: shape | energy above the lowest (kcal/mol)
1: H15-N1-C2-C3 -27°; C4-C5-C6-N7 -157°; C5-C6-N7-H20 48°; C5-C6-C8-O9 -84°; C6-C8-N10-C11 176° | 0.00
2: H15-N1-C2-C3 26°; C4-C5-C6-N7 -142°; C5-C6-N7-H20 45°; C5-C6-C8-O9 -79°; C6-C8-N10-C11 -167° | 0.39
3: H15-N1-C2-C3 25°; C4-C5-C6-N7 -144°; C5-C6-N7-H20 -166°; C5-C6-C8-O9 161°; C6-C8-N10-C11 -169° | 0.67
4: H15-N1-C2-C3 157°; C4-C5-C6-N7 -97°; C5-C6-N7-H20 -41°; C5-C6-C8-O9 132°; C6-C8-N10-C11 172° | 1.32
5: H15-N1-C2-C3 157°; C4-C5-C6-N7 -104°; C5-C6-N7-H20 -90°; C5-C6-C8-O9 103°; C6-C8-N10-C11 -8° | 3.62

COC(=O)[C@H]1O[C@H]2[C@H](CCSC[C@H]2NO)CS1:

1: C1-O2-C3-O4 -3°; O2-C3-C5-O6 156°; C12-C13-N14-O15 -166°; C13-N14-O15-H32 -105°; C3 on C5 axial; C13 on C7 equatorial; C9 on C8 axial; hydrogen bond O15-H···O4 2.03 Å | 0.00
2: C1-O2-C3-O4 -3°; O2-C3-C5-O6 134°; C12-C13-N14-O15 -54°; C13-N14-O15-H32 -121°; C3 on C5 axial; C13 on C7 equatorial; C9 on C8 axial | 0.40
3: C1-O2-C3-O4 -4°; O2-C3-C5-O6 142°; C12-C13-N14-O15 -53°; C13-N14-O15-H32 -123°; C3 on C5 axial; C13 on C7 equatorial; C9 on C8 axial | 1.57
4: C1-O2-C3-O4 -1°; O2-C3-C5-O6 -62°; C12-C13-N14-O15 -54°; C13-N14-O15-H32 -122°; C3 on C5 axial; C13 on C7 equatorial; C9 on C8 axial | 1.89

COC(=O)[C@H]1O[C@H]2[C@@H](CCSC[C@H]2NO)CS1:

1: C1-O2-C3-O4 -3°; O2-C3-C5-O6 174°; C12-C13-N14-O15 -148°; C13-N14-O15-H32 -78°; hydrogen bond O15-H···O6 2.09 Å | 0.00
2: C1-O2-C3-O4 0°; O2-C3-C5-O6 176°; C12-C13-N14-O15 -168°; C13-N14-O15-H32 -96°; C3 on C5 axial; C13 on C7 equatorial; C9 on C8 equatorial; hydrogen bond O15-H···O4 1.99 Å | 0.97
3: C1-O2-C3-O4 1°; O2-C3-C5-O6 -4°; C12-C13-N14-O15 -147°; C13-N14-O15-H32 -79°; hydrogen bond O15-H···O6 2.10 Å | 1.01
4: C1-O2-C3-O4 -1°; O2-C3-C5-O6 170°; C12-C13-N14-O15 -176°; C13-N14-O15-H32 -69°; C3 on C5 axial; C13 on C7 equatorial; C9 on C8 equatorial; hydrogen bond O15-H···O4 2.00 Å | 1.18
5: C1-O2-C3-O4 2°; O2-C3-C5-O6 64°; C12-C13-N14-O15 -178°; C13-N14-O15-H32 -104°; C3 on C5 axial; C13 on C7 equatorial; C9 on C8 equatorial | 1.53